# Calculated isomers (gas phase, 298.15 K)

## C9H6F6O (±0.7 kcal/mol)

isomer,enthalpy above the lowest of these (kcal/mol)
FC(F)(F)COc1cccc(C(F)(F)F)c1,7.8
FC(F)(F)O[C@@H](c1ccccc1)C(F)(F)F,1.3
FC(F)(F)OCc1cccc(C(F)(F)F)c1,0.0

## C13H25N3O2S2 (±0.3 kcal/mol)

isomer,enthalpy above the lowest of these (kcal/mol)
CS(=O)(=O)[C@@]1(N)CC[C@]2(NC[C@@H]3CCCN3)SCC[C@H]21,11.8
CS(=O)(=O)[C@@]1(N)CC[C@@]2(NC[C@H]3CCCN3)SCC[C@H]12,8.7
CS(=O)(=O)[C@@]1(N)CC[C@@]2(NC[C@@H]3CCCN3)SCC[C@H]12,8.5
CS(=O)(=O)[C@@]1(N)CC[C@@]2(NC[C@@H]3CCCN3)SCC[C@@H]12,0.0

## C9H18S3 (±0.2 kcal/mol)

isomer,enthalpy above the lowest of these (kcal/mol)
CS[C@@H]1CC[C@H](SC)[C@H](SC)C1,0.8
CS[C@@H]1CC[C@@H](SC)[C@H](SC)C1,0.5
CS[C@@H]1CC[C@@H](SC)[C@@H](SC)C1,0.5
CS[C@@H]1CC[C@H](SC)[C@@H](SC)C1,0.0